Six-legged bug cut from table salt, Na23Cl23, calculated

Root-mean-square spreads of the atoms along three axes (Å): as cut 5.7 × 4.1 × 1.9, relaxed 3.8 × 2.8 × 2.3

Energy released: 17.8 eV, ±2%